## Computed bond dissociation enthalpies of O=C(Nc1ccc2ncnnc2c1)c1noc2cnccc12 (isolated molecules, 298.15 K, ±3 kJ/mol)

| bond | radicals formed | bond dissociation enthalpy (kJ/mol) |
| --- | --- | --- |
| C-N | O=[C]c1noc2cnccc12 + [NH]c1ccc2ncnnc2c1 | 373 |
| C-N | [NH]C(=O)c1noc2cnccc12 + [c]1ccc2ncnnc2c1 | 483 |
| C-C | O=[C]Nc1ccc2ncnnc2c1 + [c]1noc2cnccc12 | 451 |
| N-H | O=C([N]c1ccc2ncnnc2c1)c1noc2cnccc12 + [H] (hydrogen atom) | 435 |
| C-H | O=C(Nc1[c]cc2ncnnc2c1)c1noc2cnccc12 + [H] (hydrogen atom) | 474 |
| C-H | O=C(Nc1c[c]c2ncnnc2c1)c1noc2cnccc12 + [H] (hydrogen atom) | 483 |
| C-H | O=C(Nc1ccc2n[c]nnc2c1)c1noc2cnccc12 + [H] (hydrogen atom) | 463 |
| C-H | O=C(Nc1[c]c2nncnc2cc1)c1noc2cnccc12 + [H] (hydrogen atom) | 486 |
| C-H | O=C(Nc1ccc2ncnnc2c1)c1noc2[c]nccc12 + [H] (hydrogen atom) | 451 |
| C-H | O=C(Nc1ccc2ncnnc2c1)c1noc2cn[c]cc12 + [H] (hydrogen atom) | 457 |
| C-H | O=C(Nc1ccc2ncnnc2c1)c1noc2cnc[c]c12 + [H] (hydrogen atom) | 485 |